Reaction thermochemistry, computed (gas phase, 298.15 K, ±4 kJ/mol)

reaction	type	reaction enthalpy (kJ/mol)
N#Cc1ccc(C(O)CC(=O)CCN)cc1 + CN (methylamine) → CN=C(CCN)CC(O)c1ccc(C#N)cc1 + O (water)	imine formation with methylamine	0.7
N#Cc1ccc(C(O)CC(=O)CCN)cc1 + ClCl (chlorine) → N#Cc1ccc(C(O)CC(=O)CCN)cc1Cl + Cl (hydrogen chloride)	chlorination of the aromatic ring	-110.6
N#Cc1ccc(C(O)CC(=O)CCN)cc1 + CO (methanol) → COC(O)(CCN)CC(O)c1ccc(C#N)cc1	addition of methanol to the carbonyl group	-36.5
N#Cc1ccc(C(O)CC(=O)CCN)cc1 → N#Cc1ccc(C=CC(=O)CCN)cc1 + O (water)	loss of water	37.4